## Conformers (computed, gas phase, atoms numbered as in the SMILES, hydrogens last, ±0.1 kcal/mol)

### CC#C/C=C(\C(C)C)C1CC1

| conformer | shape | ΔE (kcal/mol) |
| --- | --- | --- |
| 1 | C4-C5-C6-C7 131°; C4-C5-C9-C10 -15° | 0.00 |
| 2 | C4-C5-C6-C7 129°; C4-C5-C9-C10 94° | 0.10 |
| 3 | C4-C5-C6-C7 137°; C4-C5-C9-C10 23° | 0.13 |
| 4 | C4-C5-C6-C7 -63°; C4-C5-C9-C10 24° | 1.54 |

### OCC[C@H](O)[C@H](O)CO

| conformer | shape | ΔE (kcal/mol) |
| --- | --- | --- |
| 1 | H10-O1-C2-C3 -174°; O1-C2-C3-C4 59°; C2-C3-C4-O5 -74°; C3-C4-O5-H16 48°; C3-C4-C6-O7 -165°; hydrogen bond O5-H···O1 1.94 Å; hydrogen bond O7-H···O9 2.17 Å; hydrogen bond O9-H···O5 1.94 Å | 0.00 |
| 2 | H10-O1-C2-C3 -175°; O1-C2-C3-C4 63°; C2-C3-C4-O5 -68°; C3-C4-O5-H16 38°; C3-C4-C6-O7 66°; hydrogen bond O5-H···O1 1.90 Å; hydrogen bond O7-H···O5 2.17 Å; hydrogen bond O9-H···O7 2.17 Å | 0.21 |
| 3 | H10-O1-C2-C3 -174°; O1-C2-C3-C4 63°; C2-C3-C4-O5 -67°; C3-C4-O5-H16 38°; C3-C4-C6-O7 63°; hydrogen bond O5-H···O1 1.90 Å | 0.62 |
| 4 | H10-O1-C2-C3 -176°; O1-C2-C3-C4 62°; C2-C3-C4-O5 -71°; C3-C4-O5-H16 42°; C3-C4-C6-O7 -60°; hydrogen bond O5-H···O1 1.95 Å; hydrogen bond O7-H···O9 2.19 Å | 0.86 |
| 5 | H10-O1-C2-C3 56°; O1-C2-C3-C4 -74°; C2-C3-C4-O5 34°; C3-C4-O5-H16 -173°; C3-C4-C6-O7 179°; hydrogen bond O1-H···O5 1.99 Å; hydrogen bond O5-H···O7 2.17 Å; hydrogen bond O7-H···O9 2.12 Å | 2.30 |